Computed reaction enthalpies from bond strengths (gas phase, 298.15 K, bond dissociation enthalpies in kJ/mol, machine-learned potential, ±3 kJ/mol):

COc1ccc(-c2ccc(CF)s2)cc1 + F (hydrogen fluoride) → FF (fluorine) + COc1ccc(-c2ccc(C)s2)cc1: ΔH 450 kJ/mol
  broken: F-C in COc1ccc(-c2ccc(CF)s2)cc1 396, F-H in F (hydrogen fluoride) 570
  formed: F-F in FF (fluorine) 160, C-H in COc1ccc(-c2ccc(C)s2)cc1 356